Geometry, calculated (isolated molecules, Å, at the energy minimum)

27
C10H13FO3
C 2.153 -0.631 1.540
H -1.424 0.324 -2.553
H -3.642 0.823 -2.830
H 2.480 -2.669 0.246
H -4.317 2.419 -2.438
H 3.054 -0.074 -0.340
C -0.250 -0.563 -0.998
H 1.945 1.153 0.338
H 3.956 -0.956 2.176
H -2.593 2.262 -2.835
F 3.774 1.029 1.184
C -0.062 -0.734 0.365
H 0.727 -2.191 1.708
C 2.690 0.396 0.571
C -3.443 1.782 -2.349
C -0.951 -0.112 1.247
C -1.299 0.218 -1.487
C -2.168 0.839 -0.597
C 1.091 -1.533 0.912
C -1.990 0.670 0.778
O -3.218 1.621 -0.962
H -0.833 -0.250 2.315
O 1.669 -2.304 -0.122
H 0.420 -1.053 -1.688
H -2.683 1.149 1.454
O 3.194 -1.499 1.961
H 1.719 -0.115 2.402

Structure: COc1ccc([C@@H](O)[C@@H](O)CF)cc1

23
C10H10N2O
H -0.313 -2.694 2.516
C -0.849 2.049 -0.703
C 1.214 -1.435 -0.219
H -0.007 4.288 -1.883
C -1.048 4.001 -2.013
H 2.160 -3.642 1.954
H -2.049 1.596 1.016
H -1.622 -0.629 2.322
H 1.047 -4.452 0.862
H 2.497 -3.675 0.221
O -1.496 3.208 -0.913
N 0.795 0.589 -1.379
C -1.246 1.271 0.370
C -0.104 -1.996 1.715
C -0.564 0.074 0.565
C 1.707 -3.590 0.963
C 0.943 -2.310 0.793
N 0.139 1.715 -1.546
C 0.471 -0.229 -0.356
H -1.149 3.459 -2.949
H 1.995 -1.625 -0.942
H -1.688 4.877 -2.006
C -0.835 -0.850 1.614

Structure: COc1cc2ccc(C)cc2nn1

24
C7H12N2O3
H -0.716 2.377 -3.562
C 1.439 -0.557 -0.561
C -0.527 -0.111 0.664
C 0.729 -0.539 2.852
N -0.276 0.675 -1.726
H -2.436 2.550 -3.152
H 0.528 0.976 -2.252
H -1.573 -0.361 0.812
O -2.497 0.309 -1.738
H -0.211 -0.501 3.404
C 0.422 -1.002 1.453
O 1.668 -0.976 0.695
H 2.513 -1.497 3.032
H 1.793 -1.210 4.462
O 2.304 -0.354 -1.365
C -0.053 -0.362 -0.759
C -1.531 0.877 -2.216
N 1.619 -1.487 3.506
C -1.642 1.841 -3.368
H -0.473 -1.310 -1.113
H -0.365 0.937 0.921
H 0.087 -2.039 1.474
H -1.925 1.281 -4.257
H 1.123 0.483 2.792

Structure: CC(=O)N[C@@H]1C[C@H](CN)OC1=O

54
C19H33NS
H -2.313 0.455 -3.186
H 0.983 -2.822 -2.687
H 4.252 2.495 1.921
C -2.377 -1.419 -1.240
H -4.268 -1.563 -0.228
C 0.657 0.958 -0.418
H 1.109 -0.890 2.520
C 3.382 2.576 2.575
H -0.802 -1.294 -3.431
C -0.542 0.031 -0.238
H -0.396 -4.266 -1.164
S 3.933 -0.022 3.528
H -1.133 1.546 -2.494
C 2.793 1.200 2.812
C 0.309 -2.377 -1.953
H -1.307 -3.658 -2.534
C -1.843 -2.733 -0.676
C -3.488 -0.814 -0.387
H 1.752 -1.467 0.979
H 0.537 -0.381 -2.769
H -1.405 -2.569 0.313
H 0.399 1.544 1.638
H -4.596 0.111 -1.970
N 1.845 2.781 0.683
H 1.936 1.298 3.486
H 1.487 3.583 2.626
C -1.894 0.805 -2.236
H 1.457 0.470 -0.979
C -0.808 -3.358 -1.608
H 2.707 4.406 1.646
H -0.231 -0.853 0.318
H 3.148 0.588 0.802
H 0.356 1.826 -1.011
C 1.976 -0.860 1.856
H -4.839 0.877 -0.410
C -4.084 0.423 -1.055
C 2.308 0.583 1.507
C -1.250 -0.402 -1.538
H 0.911 -2.175 -1.063
C -3.012 1.447 -1.419
H -2.604 1.894 -0.509
H -1.261 0.540 0.407
C -0.264 -1.074 -2.503
H -3.458 2.265 -1.988
H 2.968 -2.224 3.252
H -2.678 -3.423 -0.530
C 2.307 3.427 1.907
C 3.210 -1.409 2.575
H -3.102 -0.558 0.604
H 1.184 3.384 0.212
H -2.822 -1.655 -2.218
C 1.224 1.472 0.905
H 3.698 3.040 3.510
H 3.952 -1.758 1.859

Structure: C1CC[C@]2(CC[C@@H]3NCC[C@@H]4SCC[C@@H]34)CCCC[C@H]2C1

54
C19H33NS
H 3.042 1.820 0.376
C 1.511 3.114 -0.449
C 0.514 3.047 -1.615
H 1.036 3.152 -2.565
C -0.069 -0.680 -0.956
H 3.719 1.047 -4.274
H -0.318 -2.765 5.316
H -0.816 1.692 -0.657
H -3.827 0.181 2.990
H 0.957 -1.080 -3.189
H 4.075 1.100 -1.798
C 2.055 0.730 -1.198
H 3.262 -0.477 -3.527
C 0.641 -0.031 -3.194
C 2.033 1.726 -0.032
H -2.742 0.265 0.764
H 0.433 -1.617 -1.221
H -1.086 -0.755 -1.361
H 1.508 0.267 -5.134
C 0.616 0.468 -1.733
C -0.262 1.736 -1.600
S -1.897 -0.965 5.063
C -1.853 -0.633 3.270
H -1.418 0.359 3.137
H -0.180 3.886 -1.556
H -2.398 -1.978 -0.272
H -0.555 0.339 0.898
H 1.304 1.755 -4.230
H -3.764 -1.575 2.971
H 0.100 -1.457 2.996
H 2.430 -0.232 -0.830
H -0.489 -2.706 0.854
H 1.413 1.340 0.773
H 2.340 3.768 -0.717
C -3.152 -0.690 1.126
H -0.598 -3.803 3.176
H -1.015 1.732 -2.392
H -1.982 -3.348 5.455
C -1.307 -3.005 3.400
H 2.961 2.315 -2.366
H 1.028 3.576 0.414
C -1.319 -2.694 4.894
C -3.245 -0.674 2.643
H -4.146 -0.798 0.693
N -2.356 -1.846 0.728
C 2.999 0.583 -3.598
H 0.862 -0.685 0.983
C 1.582 0.702 -4.136
C -0.922 -1.709 2.695
C -0.144 -0.616 0.563
C -0.963 -1.770 1.165
H -0.384 -0.022 -3.575
C 3.081 1.239 -2.230
H -2.291 -3.327 3.062

Structure: C1CC[C@]2(CC[C@@H]3NCC[C@H]4SCC[C@@H]34)CCCC[C@@H]2C1